Enthalpies of isomers, computed (isolated molecules, 298.15 K):

**C14H29NOS (±1.1 kJ/mol)**

isomer	ΔH relative to the lowest isomer listed (kJ/mol)
CCCO[C@H](CN)C[C@@H]1CCCC[C@@H](SC)C1	6
CCCO[C@H](CN)C[C@H]1CCCC[C@@H](SC)C1	3
CCCO[C@H](CN)C[C@@H]1CCCC[C@H](SC)C1	0
CCCO[C@H](CN)C[C@H]1CCCC[C@H](SC)C1	1

**C9H16O4S (±3 kJ/mol)**

isomer	ΔH relative to the lowest isomer listed (kJ/mol)
CC(C)(C)/C=C/C(=O)OCS(C)(=O)=O	26
CC(C)(C)CC(=O)C(=O)CS(C)(=O)=O	17
CC(=O)CC[C@H](C)OC(=O)C[S@@](C)=O	0